Vibrations of O=P(O)(O)[C@@H]1C[C@@H](C(F)(F)F)CO1, C5H8F3O4P, calculated (gas phase, harmonic)

Harmonic vibrations (cm^-1): 37, 54, 69, 80, 144, 166, 189, 218, 235, 292, 332, 346, 393, 407, 421, 453, 486, 512, 578, 592, 710, 723, 748, 870, 889, 918, 935, 953, 970, 1021, 1031, 1064, 1069, 1110, 1134, 1159, 1204, 1217, 1266, 1286, 1298, 1315, 1318, 1330, 1361, 1386, 1447, 1500, 1535, 3048, 3072, 3082, 3105, 3133, 3140, 3804, 3844
Zero-point energy: 388.8 kJ/mol
Entropy at 298.15 K (vibrations below 60 cm^-1 counted as 60): 477.8 J/(mol K)
Rotational constants (GHz): 1.580, 0.382, 0.361